Isomers (computed, isolated molecules, 298.15 K)

C12H22 (±0.5 kcal/mol)

isomer	relative enthalpy (kcal/mol)
CC(C)(C)[C@H]1CC[C@@H]1C1CCC1	39.0
CC(C)(C)CC#CCC(C)(C)C	33.2
CC(C)[C@H]1CC[C@@H](C2CCC2)C1	23.0
CC(C)[C@@H]1CC[C@@H](C2CC2)CC1	20.3
CC(C)[C@H]1CCC[C@@H](C2CC2)C1	20.2
CC(C)(C)[C@H]1CCC[C@@H]2CC[C@@H]21	19.4
CC(C)(C)[C@H]1C[C@@H]2CCCC[C@@H]21	17.7
CC[C@H]1C=CCC[C@@H]1C(C)(C)C	15.2
CC[C@H]1CC[C@@H]2CCCCC[C@@H]21	3.6
CC1(C)CCC[C@H]2CCC[C@@H]2C1	2.1
CC(C)(C)[C@H]1CC[C@@H]2CCC[C@@H]21	0.8
CC(C)[C@H]1CCC[C@H]2CCC[C@@H]21	0.0

C8H14BrNS (±0.2 kcal/mol)

isomer	relative enthalpy (kcal/mol)
C[C@H]1[C@H]2NCS[C@@H]2CC[C@H]1Br	4.7
C[C@H]1[C@@H]2NCS[C@H]2CC[C@H]1Br	0.6
C[C@H]1[C@H]2NCS[C@H]2CC[C@@H]1Br	0.5
C[C@H]1[C@H]2NCS[C@H]2CC[C@H]1Br	0.0

C13H25F3N2O2 (±0.3 kcal/mol)

isomer	relative enthalpy (kcal/mol)
C[C@H]1C[C@H](OC(F)(F)F)CC[C@H](N(C)CCO)[C@@H]1CN	3.0
C[C@H]1C[C@H](OC(F)(F)F)CC[C@@H](N(C)CCO)[C@H]1CN	2.5
C[C@H]1C[C@H](OC(F)(F)F)CC[C@@H](N(C)CCO)[C@@H]1CN	2.3
C[C@H]1C[C@H](OC(F)(F)F)CC[C@H](N(C)CCO)[C@H]1CN	0.0

C12H14O3 (±0.2 kcal/mol)

isomer	relative enthalpy (kcal/mol)
CC(=O)OC/C=C\c1cccc(CO)c1	0.2
CC(=O)OC/C=C/c1cccc(CO)c1	0.0

C19H35N3O (±1 kcal/mol)

isomer	relative enthalpy (kcal/mol)
C[C@H]1CCNCCC[C@H]1C(C)(C)CNC(=O)[C@@]12CCC[C@@H]1NC2	34.7
CC(C)(C)N(C(=O)N[C@H]1CC[C@H]2CCCC[C@@H]21)[C@@H]1CCCNC1	0.0

C6H7F3O3 (±0.2 kcal/mol)

isomer	relative enthalpy (kcal/mol)
O=C1O[C@H](CO)C[C@@H]1C(F)(F)F	0.2
O=C1O[C@H](CO)C[C@H]1C(F)(F)F	0.0

C13H22 (±0.2 kcal/mol)

isomer	relative enthalpy (kcal/mol)
C=C[C@H](CC)C[C@H](C=C)C1CCC1	0.6
C=C[C@H](CC)C[C@@H](C=C)C1CCC1	0.0

C13H24N2O (±0.3 kcal/mol)

isomer	relative enthalpy (kcal/mol)
CC[C@H](CCO)[C@H]1CC[C@H](C#N)CC[C@@H]1N	2.1
CC[C@H](CCO)[C@H]1CC[C@@H](C#N)CC[C@H]1N	1.4
CC[C@H](CCO)[C@H]1CC[C@@H](C#N)CC[C@@H]1N	1.0
CC[C@H](CCO)[C@H]1CC[C@H](C#N)CC[C@H]1N	0.0